Conformers of CC(=O)OOCC1CCC1 (computed, gas phase, atoms numbered as in the SMILES, hydrogens last, ±0.004 eV)

conformer	shape	energy above the lowest (eV)
1	C1-C2-O4-O5 177°; C2-O4-O5-C6 90°; O4-O5-C6-C7 -178°; O5-C6-C7-C8 70°	0.000
2	C1-C2-O4-O5 177°; C2-O4-O5-C6 90°; O4-O5-C6-C7 178°; O5-C6-C7-C8 -175°	0.008
3	C1-C2-O4-O5 -177°; C2-O4-O5-C6 -90°; O4-O5-C6-C7 176°; O5-C6-C7-C8 -72°	0.009
4	C1-C2-O4-O5 -177°; C2-O4-O5-C6 -111°; O4-O5-C6-C7 73°; O5-C6-C7-C8 170°	0.014
5	C1-C2-O4-O5 -177°; C2-O4-O5-C6 -92°; O4-O5-C6-C7 176°; O5-C6-C7-C8 -57°	0.017